**Proton affinities (computed, isolated molecules, 298.15 K, from a machine-learned potential, ±0.5 kcal/mol)**

COCC(=O)CC(C)(C)C

ion formed,atom,proton affinity (kcal/mol)
COCC(=[OH+])CC(C)(C)C,O,208.3
C[OH+]CC(=O)CC(C)(C)C,O,203.2

COCC(=O)CC(C)C

ion formed,atom,proton affinity (kcal/mol)
COCC(=[OH+])CC(C)C,O,206.9
C[OH+]CC(=O)CC(C)C,O,201.7

COCC(=O)CC(F)(F)F

ion formed,atom,proton affinity (kcal/mol)
COCC(=[OH+])CC(F)(F)F,O,194.3
C[OH+]CC(=O)CC(F)(F)F,O,193.4

COCC(=O)CCN

ion formed,atom,proton affinity (kcal/mol)
COCC(=O)CC[NH3+],N,226.7

COCC(=O)COP(=O)(O)O

ion formed,atom,proton affinity (kcal/mol)
COCC(=O)COP(O)(O)=[OH+],O,211.4
C[OH+]CC(=O)COP(=O)(O)O,O,203.1
COCC(=O)C[OH+]P(=O)(O)O,O,180.4

COCC(=O)CS(C)(=O)=O

ion formed,atom,proton affinity (kcal/mol)
COCC(=O)CS(C)(=O)=[OH+],O,201.9
C[OH+]CC(=O)CS(C)(=O)=O,O,200.2
COCC(=[OH+])CS(C)(=O)=O,O,197.1

COCC(=O)C[N+](=O)[O-]

ion formed,atom,proton affinity (kcal/mol)
COCC(=[OH+])C[N+](=O)[O-],O,191.2
C[OH+]CC(=O)C[N+](=O)[O-],O,188.8

COCCC(=O)CC1CO1

ion formed,atom,proton affinity (kcal/mol)
COCCC(=[OH+])CC1CO1,O,213.0

COCCC(=O)Cc1ccc(C(F)(F)F)cc1

ion formed,atom,proton affinity (kcal/mol)
COCCC(=[OH+])Cc1ccc(C(F)(F)F)cc1,O,203.8

COOCC(=O)CC=O

ion formed,atom,proton affinity (kcal/mol)
COOCC(=[OH+])CC=O,O,201.5

COP(=O)(CC(=O)CC1CC1)OC

ion formed,atom,proton affinity (kcal/mol)
COP(=[OH+])(CC(=O)CC1CC1)OC,O,220.0
COP(=O)(CC(=[OH+])CC1CC1)OC,O,206.0

COP(=O)(CC(=O)CCc1ccccc1)OC

ion formed,atom,proton affinity (kcal/mol)
COP(=[OH+])(CC(=O)CCc1ccccc1)OC,O,223.1